Electron affinities of radicals, calculated (gas phase, 298.15 K, ±2 kJ/mol)

radical,anion,electron affinity (kJ/mol)
[CH2]S(=O)(=O)OCCC(C)C,[CH2-]S(=O)(=O)OCCC(C)C,237.6